**Bond dissociation enthalpy by substituent, computed (gas phase, 298.15 K, machine-learned potential, ±0.5 kcal/mol)**

| substituent | molecule | product | bond dissociation enthalpy (kcal/mol) |
| --- | --- | --- | --- |
| isopropenyl | C=C(C)C=C=CCc1ccccc1 | [CH]=C=CC(=C)C + [CH2]c1ccccc1 | 61.3 |
| cyano | N#CC=C=CCc1ccccc1 | [CH]=C=CC#N + [CH2]c1ccccc1 | 66.1 |
| H | C=C=CCc1ccccc1 | [CH]=C=C + [CH2]c1ccccc1 | 67.2 |
| fluoromethyl | FCC=C=CCc1ccccc1 | [CH]=C=CCF + [CH2]c1ccccc1 | 67.7 |
| difluoromethyl | FC(F)C=C=CCc1ccccc1 | [CH]=C=CC(F)F + [CH2]c1ccccc1 | 68.6 |
| nitro | O=[N+]([O-])C=C=CCc1ccccc1 | [CH]=C=C[N+](=O)[O-] + [CH2]c1ccccc1 | 69.2 |

| substituent | molecule | product | bond dissociation enthalpy (kcal/mol) |
| --- | --- | --- | --- |
| ethyl | CCc1ncccc1SC | CCc1ncc[c]c1SC + [H] | 110.0 |
| isopropyl | CSc1cccnc1C(C)C | CSc1[c]ccnc1C(C)C + [H] | 110.1 |
| dimethylphosphoryl | CSc1cccnc1P(C)(C)=O | CSc1[c]ccnc1P(C)(C)=O + [H] | 112.0 |
| dimethylamino | CSc1cccnc1N(C)C | CSc1[c]ccnc1N(C)C + [H] | 112.3 |
| 4-methoxyphenyl | COc1ccc(-c2ncccc2SC)cc1 | COc1ccc(-c2ncc[c]c2SC)cc1 + [H] | 112.5 |
| methyl | CSc1cccnc1C | CSc1[c]ccnc1C + [H] | 112.6 |
| bromo | CSc1cccnc1Br | CSc1[c]ccnc1Br + [H] | 112.8 |
| methoxycarbonyl | COC(=O)c1ncccc1SC | COC(=O)c1ncc[c]c1SC + [H] | 113.0 |

| substituent | molecule | product | bond dissociation enthalpy (kcal/mol) |
| --- | --- | --- | --- |
| carboxy | CCSCC(=O)O | CCS[CH]C(=O)O + [H] | 85.4 |
| nitro | CCSC[N+](=O)[O-] | CCS[CH][N+](=O)[O-] + [H] | 89.6 |
| methylthio | CCSCSC | CCS[CH]SC + [H] | 89.9 |
| mercapto | CCSCS | CCS[CH]S + [H] | 90.2 |
| acetamido | CCSCNC(C)=O | CCS[CH]NC(C)=O + [H] | 91.5 |
| allyl | C=CCCSCC | C=CC[CH]SCC + [H] | 92.5 |
| methylsulfonyl | CCSCS(C)(=O)=O | CCS[CH]S(C)(=O)=O + [H] | 92.9 |
| isopropyl | CCSCC(C)C | CCS[CH]C(C)C + [H] | 93.0 |